# Computed conformers (isolated molecules, atoms numbered as in the SMILES, hydrogens last, ±0.004 eV)

## C=C[C@H](OC(F)(F)F)S/C=C\CC#N

conformer: shape, ΔE (eV)
- 1: C1-C2-C3-O4 -1°; C2-C3-O4-C5 139°; C3-O4-C5-F6 -62°; C2-C3-S9-C10 54°; C3-S9-C10-C11 -154°, 0.000
- 2: C1-C2-C3-O4 9°; C2-C3-O4-C5 103°; C3-O4-C5-F6 -176°; C2-C3-S9-C10 -167°; C3-S9-C10-C11 152°, 0.020
- 3: C1-C2-C3-O4 5°; C2-C3-O4-C5 109°; C3-O4-C5-F6 -178°; C2-C3-S9-C10 -165°; C3-S9-C10-C11 -150°, 0.025
- 4: C1-C2-C3-O4 -1°; C2-C3-O4-C5 139°; C3-O4-C5-F6 -63°; C2-C3-S9-C10 56°; C3-S9-C10-C11 -169°, 0.028
- 5: C1-C2-C3-O4 -126°; C2-C3-O4-C5 101°; C3-O4-C5-F6 -56°; C2-C3-S9-C10 -177°; C3-S9-C10-C11 151°, 0.035

## C[C@H](CO)[C@H]1CCCCN1

- 1: C1-C2-C3-O4 175°; C2-C3-O4-H17 39°; C1-C2-C5-C6 69°; C2 on C5 equatorial; hydrogen bond O4-H···N10 1.96 Å, 0.000
- 2: C1-C2-C3-O4 -60°; C2-C3-O4-H17 64°; C1-C2-C5-C6 -67°; C2 on C5 equatorial; hydrogen bond N10-H···O4 2.18 Å, 0.128
- 3: C1-C2-C3-O4 68°; C2-C3-O4-H17 179°; C1-C2-C5-C6 71°; C2 on C5 equatorial, 0.162
- 4: C1-C2-C3-O4 -67°; C2-C3-O4-H17 176°; C1-C2-C5-C6 177°; C2 on C5 equatorial, 0.176
- 5: C1-C2-C3-O4 -63°; C2-C3-O4-H17 -69°; C1-C2-C5-C6 179°; C2 on C5 equatorial, 0.187

## C[C@H](CO)[C@@H]1CCCCN1

- 1: C1-C2-C3-O4 -65°; C2-C3-O4-H17 -44°; C1-C2-C5-C6 -177°; C2 on C5 equatorial; hydrogen bond O4-H···N10 1.99 Å, 0.000
- 2: C1-C2-C3-O4 170°; C2-C3-O4-H17 -58°; C1-C2-C5-C6 -53°; C2 on C5 equatorial; hydrogen bond N10-H···O4 2.07 Å, 0.129
- 3: C1-C2-C3-O4 174°; C2-C3-O4-H17 -178°; C1-C2-C5-C6 -43°; C2 on C5 equatorial; hydrogen bond N10-H···O4 2.04 Å, 0.156
- 4: C1-C2-C3-O4 62°; C2-C3-O4-H17 -178°; C1-C2-C5-C6 -168°; C2 on C5 equatorial, 0.164